Computed deprotonation enthalpies (gas phase, 298.15 K, from a machine-learned potential, ±0.5 kcal/mol)

**CC(=O)C(=O)C[N+](=O)[O-]**

ion formed: atom | deprotonation enthalpy (kcal/mol)
CC(=O)C(=O)[CH-][N+](=O)[O-]: C | 324.2
[CH2-]C(=O)C(=O)C[N+](=O)[O-]: C | 340.3

**C=CCCCCCCN**

C=CCCCCCC[NH-]: N | 395.0